Calculated reaction energies (gas phase, 298.15 K, ±0.4 to 0.9 kcal/mol)

reaction	type	heat of reaction (kcal/mol)	Gibbs energy of reaction (kcal/mol)
C=CCC[SiH2]CO + methane, C → ethylene, C=C + CCC[SiH2]CO	exchange of groups with methane	4.9	2.9
C=CCC[SiH2]CO + 1,3-butadiene, C=CC=C → OC[SiH2]CCC1CC=CCC1	Diels-Alder reaction with 1,3-butadiene	-40.1	-25.7
C=CCC[SiH2]CO → C=CCC[SiH2]C=O + hydrogen, [H][H]	loss of hydrogen from the alcohol	21.6	11.9
C=CCC[SiH2]CO + chlorine, ClCl → C=CCC[SiH2]C(O)Cl + hydrogen chloride, Cl	chlorination of a saturated carbon	-33.4	-32.9
C=CCC[SiH2]N(C)C + water, O → CN(C)[SiH2]CCCCO	addition of water to the C=C bond	-8.3	4.2
C=CCC[SiH2]N(C)C + hydrogen chloride, Cl → CC(Cl)CC[SiH2]N(C)C	addition of hydrogen chloride to the C=C bond	-18.4	-7.1
C=CCC[SiH2]N(C)C + water, O → CC(O)CC[SiH2]N(C)C	addition of water to the C=C bond	-12.9	-1.7
C=CCC[SiH2]N(C)C + methane, C → 1-butene, C=CCC + C[SiH2]N(C)C	exchange of groups with methane	0.4	-2.1
C=CCC[SiH2]OC + chlorine, ClCl → C=CC(Cl)C[SiH2]OC + hydrogen chloride, Cl	chlorination of a saturated carbon	-31.1	-30.5
C=CCC[SiH2]OC + hydrogen bromide, Br → CO[SiH2]CCC(C)Br	addition of hydrogen bromide to the C=C bond	-20.2	-9.2
C=CCC[SiH2]OC + bromine, BrBr → CO[SiH2]CCC(Br)CBr	addition of bromine to the C=C bond	-30.4	-18.7
C=CCC[SiH2]OC + hydrogen bromide, Br → CO[SiH2]CCCCBr	addition of hydrogen bromide to the C=C bond	-17.4	-6.2
C=CC[SiH2]C(=O)OC + hydrogen, [H][H] → CCC[SiH2]C(=O)OC	hydrogenation of the C=C bond	-28.6	-20.4
C=CC[SiH2]C(=O)OC + water, O → COC(=O)[SiH2]CCCO	addition of water to the C=C bond	-10.0	2.7
C=CC[SiH2]C(=O)OC + hydrogen chloride, Cl → COC(=O)[SiH2]CCCCl	addition of hydrogen chloride to the C=C bond	-14.2	-3.4
C=CC[SiH2]C(=O)OC + water, O → COC(=O)[SiH2]CC(C)O	addition of water to the C=C bond	-13.3	-1.1
C=CC[SiH2]CC + water, O → CC[SiH2]CC(C)O	addition of water to the C=C bond	-10.7	0.7
C=CC[SiH2]CC + water, O → CC[SiH2]CCCO	addition of water to the C=C bond	-6.7	4.1
C=CC[SiH2]CC + methane, C → propene, C=CC + CC[SiH2]C	exchange of groups with methane	1.4	-0.6
C=CC[SiH2]CC + bromine, BrBr → CC[SiH2]CC(Br)CBr	addition of bromine to the C=C bond	-28.9	-17.0
C=CC[SiH2]C[SiH3] + chlorine, ClCl → C=CC(Cl)[SiH2]C[SiH3] + hydrogen chloride, Cl	chlorination of a saturated carbon	-27.3	-26.7
C=CC[SiH2]C[SiH3] + methane, C → propene, C=CC + C[SiH2]C[SiH3]	exchange of groups with methane	1.6	-0.5
C=CC[SiH2]C[SiH3] + hydrogen bromide, Br → [SiH3]C[SiH2]CCCBr	addition of hydrogen bromide to the C=C bond	-15.6	-4.8
C=CC[SiH2]C[SiH3] + chlorine, ClCl → C=CC[SiH2]C([SiH3])Cl + hydrogen chloride, Cl	chlorination of a saturated carbon	-24.3	-23.7
C=CC[SiH2]C[Si](C)(C)C + water, O → C[Si](C)(C)C[SiH2]CCCO	addition of water to the C=C bond	-6.7	4.7
C=CC[SiH2]C[Si](C)(C)C + chlorine, ClCl → C=CC[SiH2]C(Cl)[Si](C)(C)C + hydrogen chloride, Cl	chlorination of a saturated carbon	-26.2	-25.3
C=CC[SiH2]C[Si](C)(C)C + methane, C → ethylene, C=C + CC[SiH2]C[Si](C)(C)C	exchange of groups with methane	7.0	6.0
C=CC[SiH2]C[Si](C)(C)C + hydrogen bromide, Br → CC(Br)C[SiH2]C[Si](C)(C)C	addition of hydrogen bromide to the C=C bond	-18.6	-6.5
C=CC[SiH2]S + hydrogen bromide, Br → S[SiH2]CCCBr	addition of hydrogen bromide to the C=C bond	-15.3	-4.7
C=CC[SiH2]S + water, O → CC(O)C[SiH2]S	addition of water to the C=C bond	-11.9	-0.4
C=CC[SiH2]S + hydrogen, [H][H] → CCC[SiH2]S	hydrogenation of the C=C bond	-28.4	-20.1
C=CC[SiH2]S + hydrogen bromide, Br → CC(Br)C[SiH2]S	addition of hydrogen bromide to the C=C bond	-17.7	-6.9
C=CC[SiH2]c1ccc(C(F)(F)F)cc1 + hydrogen chloride, Cl → FC(F)(F)c1ccc([SiH2]CCCCl)cc1	addition of hydrogen chloride to the C=C bond	-13.6	-2.5
C=CC[SiH2]c1ccc(C(F)(F)F)cc1 + 1,3-butadiene, C=CC=C → FC(F)(F)c1ccc([SiH2]CC2CC=CCC2)cc1	Diels-Alder reaction with 1,3-butadiene	-38.6	-22.9
C=CC[SiH2]c1ccc(C(F)(F)F)cc1 + water, O → CC(O)C[SiH2]c1ccc(C(F)(F)F)cc1	addition of water to the C=C bond	-12.2	-0.6
C=CC[SiH2]c1ccc(C(F)(F)F)cc1 + hydrogen, [H][H] → CCC[SiH2]c1ccc(C(F)(F)F)cc1	hydrogenation of the C=C bond	-28.8	-20.2
C=CC[SiH2]c1ccc(C)cc1 + hydrogen bromide, Br → Cc1ccc([SiH2]CCCBr)cc1	addition of hydrogen bromide to the C=C bond	-16.1	-5.2
C=CC[SiH2]c1ccc(C)cc1 + 1,3-butadiene, C=CC=C → Cc1ccc([SiH2]CC2CC=CCC2)cc1	Diels-Alder reaction with 1,3-butadiene	-38.6	-23.1
C=CC[SiH2]c1ccc(C)cc1 + hydrogen chloride, Cl → Cc1ccc([SiH2]CC(C)Cl)cc1	addition of hydrogen chloride to the C=C bond	-17.3	-5.9
C=CC[SiH2]c1ccc(C)cc1 + nitric acid, O[N+](=O)[O-] → C=CC[SiH2]c1ccc(C)cc1[N+](=O)[O-] + water, O	nitration of the aromatic ring with nitric acid	-33.1	-30.5
C=C[SiH2]C + water, O → C[SiH2]CCO	addition of water to the C=C bond	-9.3	1.7
C=C[SiH2]C + bromine, BrBr → C[SiH2]C(Br)CBr	addition of bromine to the C=C bond	-28.3	-17.3
C=C[SiH2]C + hydrogen, [H][H] → CC[SiH2]C	hydrogenation of the C=C bond	-30.4	-21.9
C=C[SiH2]C + water, O → C[SiH2]C(C)O	addition of water to the C=C bond	-6.9	3.9
C=C[SiH2]CCF + bromine, BrBr → FCC[SiH2]C(Br)CBr	addition of bromine to the C=C bond	-27.8	-16.1
C=C[SiH2]CCF + hydrogen bromide, Br → CC(Br)[SiH2]CCF	addition of hydrogen bromide to the C=C bond	-18.3	-7.0
C=C[SiH2]CCF + methane, C → C=C[SiH2]CC + fluoromethane, CF	exchange of groups with methane	6.8	5.8
C=C[SiH2]CCF + hydrogen bromide, Br → FCC[SiH2]CCBr	addition of hydrogen bromide to the C=C bond	-17.4	-6.4